Calculated vibrations (gas phase, harmonic):

C1CC[C@]23CCCC[C@H]2NCC[C@@H]3C1, C13H23N

Frequencies (harmonic, cm-1): 95, 137, 172, 189, 208, 230, 266, 296, 346, 357, 385, 403, 429, 451, 468, 511, 531, 553, 583, 636, 689, 778, 790, 813, 836, 851, 866, 892, 904, 918, 936, 953, 970, 987, 1011, 1023, 1046, 1052, 1071, 1076, 1081, 1107, 1112, 1126, 1152, 1174, 1176, 1196, 1208, 1211, 1226, 1248, 1267, 1290, 1295, 1305, 1311, 1326, 1332, 1348, 1356, 1366, 1369, 1374, 1383, 1385, 1392, 1397, 1400, 1405, 1426, 1481, 1487, 1489, 1494, 1497, 1499, 1501, 1507, 1513, 1516, 1520, 2948, 2992, 3004, 3013, 3017, 3024, 3028, 3030, 3031, 3036, 3037, 3043, 3062, 3064, 3065, 3074, 3076, 3078, 3080, 3090, 3092, 3094, 3525
Zero-point energy: 911.9 kJ/mol
Entropy at 298.15 K (vibrations below 60 cm^-1 counted as 60): 435.9 J/(mol K)
Rotational constants (GHz): 0.988, 0.688, 0.511

C1CC[C@]23CCCC[C@@H]2NCC[C@H]3C1, C13H23N

Frequencies (harmonic, cm-1): 115, 126, 158, 208, 225, 237, 307, 316, 336, 354, 377, 424, 450, 465, 481, 490, 550, 568, 582, 612, 698, 792, 808, 827, 838, 846, 855, 860, 908, 919, 940, 953, 959, 979, 993, 1012, 1036, 1067, 1089, 1093, 1100, 1106, 1121, 1131, 1145, 1171, 1182, 1190, 1204, 1215, 1240, 1251, 1274, 1282, 1291, 1296, 1302, 1328, 1344, 1353, 1360, 1365, 1368, 1375, 1376, 1386, 1388, 1394, 1410, 1439, 1445, 1468, 1487, 1490, 1494, 1496, 1504, 1508, 1513, 1516, 1521, 1526, 2891, 2978, 2995, 3020, 3020, 3021, 3030, 3031, 3033, 3035, 3040, 3041, 3061, 3066, 3069, 3071, 3077, 3080, 3085, 3087, 3096, 3101, 3523
Zero-point energy: 913.1 kJ/mol
Entropy at 298.15 K (vibrations below 60 cm^-1 counted as 60): 432.2 J/(mol K)
Rotational constants (GHz): 0.901, 0.737, 0.513

C1CC[C@]23CCCC[C@H]2NCN[C@H]3NC1, C12H23N3

Frequencies (harmonic, cm-1): 58, 121, 137, 186, 190, 235, 261, 292, 324, 334, 354, 370, 383, 407, 430, 461, 494, 508, 530, 564, 623, 678, 718, 736, 794, 799, 826, 842, 855, 865, 898, 913, 928, 959, 965, 980, 994, 1003, 1030, 1049, 1079, 1081, 1104, 1112, 1129, 1132, 1148, 1166, 1178, 1194, 1202, 1218, 1224, 1244, 1255, 1278, 1302, 1311, 1314, 1322, 1327, 1347, 1362, 1368, 1375, 1380, 1384, 1388, 1391, 1397, 1399, 1406, 1428, 1468, 1477, 1485, 1488, 1490, 1499, 1500, 1504, 1507, 1511, 1516, 1523, 2883, 2927, 2956, 2996, 3012, 3022, 3026, 3031, 3040, 3047, 3059, 3064, 3071, 3074, 3077, 3078, 3080, 3095, 3096, 3107, 3479, 3520, 3547
Zero-point energy: 928.9 kJ/mol
Entropy at 298.15 K (vibrations below 60 cm^-1 counted as 60): 455.8 J/(mol K)
Rotational constants (GHz): 0.913, 0.551, 0.442

C1CC[C@]23CCCC[C@@H]2NCN[C@H]3NC1, C12H23N3

Frequencies (harmonic, cm-1): 106, 119, 149, 187, 210, 218, 248, 301, 303, 328, 352, 371, 398, 416, 448, 457, 495, 524, 553, 582, 604, 634, 688, 787, 792, 811, 819, 836, 852, 875, 886, 912, 930, 947, 969, 974, 980, 997, 1041, 1054, 1079, 1088, 1093, 1113, 1118, 1136, 1149, 1162, 1173, 1187, 1208, 1219, 1240, 1246, 1261, 1277, 1294, 1298, 1303, 1325, 1348, 1355, 1363, 1370, 1379, 1380, 1388, 1392, 1398, 1407, 1411, 1421, 1428, 1459, 1476, 1483, 1490, 1494, 1496, 1502, 1506, 1513, 1521, 1523, 1525, 2890, 2966, 3007, 3011, 3015, 3020, 3025, 3028, 3031, 3034, 3040, 3059, 3062, 3069, 3070, 3073, 3077, 3085, 3100, 3116, 3521, 3526, 3540
Zero-point energy: 930.2 kJ/mol
Entropy at 298.15 K (vibrations below 60 cm^-1 counted as 60): 450.3 J/(mol K)
Rotational constants (GHz): 0.819, 0.612, 0.453

C1CC[C@]23CCCC[C@@H]2OCCC[C@H]3C1, C14H24O

Frequencies (harmonic, cm-1): 106, 115, 147, 173, 210, 254, 279, 297, 301, 339, 354, 358, 400, 424, 434, 466, 475, 524, 530, 542, 602, 628, 707, 804, 819, 826, 843, 855, 861, 878, 897, 920, 938, 950, 955, 966, 992, 1012, 1014, 1050, 1087, 1092, 1095, 1105, 1110, 1117, 1132, 1139, 1153, 1184, 1186, 1195, 1231, 1243, 1254, 1275, 1283, 1291, 1298, 1306, 1319, 1342, 1352, 1361, 1366, 1370, 1375, 1377, 1384, 1389, 1389, 1394, 1402, 1410, 1427, 1450, 1484, 1488, 1488, 1493, 1496, 1501, 1508, 1512, 1514, 1515, 1523, 2978, 2990, 2999, 3015, 3017, 3018, 3022, 3026, 3030, 3031, 3032, 3038, 3050, 3060, 3065, 3070, 3072, 3073, 3077, 3081, 3092, 3093, 3100, 3105
Zero-point energy: 955.7 kJ/mol
Entropy at 298.15 K (vibrations below 60 cm^-1 counted as 60): 450.2 J/(mol K)
Rotational constants (GHz): 0.705, 0.686, 0.440

C1CC[C@]23CCCC[C@H]2SCC[C@H]3C1, C13H22S

Frequencies (harmonic, cm-1): 98, 123, 155, 173, 210, 247, 252, 296, 307, 315, 331, 347, 403, 414, 476, 478, 491, 536, 564, 625, 699, 718, 743, 795, 814, 842, 853, 876, 881, 896, 923, 932, 948, 981, 990, 999, 1019, 1035, 1072, 1087, 1102, 1103, 1114, 1130, 1143, 1153, 1179, 1194, 1206, 1219, 1228, 1247, 1259, 1291, 1302, 1304, 1317, 1322, 1329, 1334, 1363, 1365, 1373, 1374, 1380, 1387, 1392, 1396, 1400, 1404, 1471, 1477, 1482, 1493, 1494, 1498, 1500, 1507, 1510, 1519, 2958, 3006, 3014, 3017, 3019, 3023, 3032, 3032, 3036, 3044, 3045, 3054, 3064, 3071, 3072, 3074, 3079, 3084, 3089, 3093, 3102, 3104
Zero-point energy: 869.2 kJ/mol
Entropy at 298.15 K (vibrations below 60 cm^-1 counted as 60): 446.8 J/(mol K)
Rotational constants (GHz): 0.857, 0.629, 0.446